**Calculated reaction enthalpies from bond strengths (gas phase, 298.15 K, bond dissociation enthalpies in kJ/mol, machine-learned potential, ±2 kJ/mol)**

O=C(NC(O)[N+](=O)[O-])c1ccccc1 + S (hydrogen sulfide) → O=C(NC(S)[N+](=O)[O-])c1ccccc1 + O (water): ΔH -2 kJ/mol
  broken: C-O in O=C(NC(O)[N+](=O)[O-])c1ccccc1 362, S-H in S (hydrogen sulfide) 380
  formed: C-S in O=C(NC(S)[N+](=O)[O-])c1ccccc1 248, O-H in O (water) 496

O=C(NC(S)Br)c1ccccc1 + [H][H] (hydrogen) → S (hydrogen sulfide) + O=C(NCBr)c1ccccc1: ΔH -59 kJ/mol
  broken: S-C in O=C(NC(S)Br)c1ccccc1 285, H-H in [H][H] (hydrogen) 435
  formed: S-H in S (hydrogen sulfide) 380, C-H in O=C(NCBr)c1ccccc1 399